Calculated bond lengths and angles of CN(C)c1cc(N(C)c2cncnn2)cc2csnc12 (gas phase, atoms numbered as in the SMILES, hydrogens last)

bond,length (Å)
C1-N2,1.459
N2-C3,1.447
N2-C4,1.388
C4:C5,1.377
C5:C6,1.429
C6-N7,1.421
N7-C8,1.459
N7-C9,1.374
C9:C10,1.419
C10:N11,1.308
N11:C12,1.352
C12:N13,1.315
N13:N14,1.342
C6:C15,1.363
C15:C16,1.422
C16:C17,1.387
C17:S18,1.682
S18:N19,1.625
N19:C20,1.337
C20:C4,1.448
N14:C9,1.329
C20:C16,1.435
C1-H21,1.097
C1-H22,1.088
C1-H23,1.082
C3-H24,1.098
C3-H25,1.088
C3-H26,1.087
C5-H27,1.079
C8-H28,1.086
C8-H29,1.092
C8-H30,1.086
C10-H31,1.082
C12-H32,1.080
C15-H33,1.081
C17-H34,1.078

angle,value (degrees)
C1-N2-C3,111.7
C1-N2-C4,117.8
C3-N2-C4,116.2
N2-C4-C5,122.8
N2-C4-C20,120.7
C5-C4-C20,116.4
C4-C5-C6,123.1
C5-C6-N7,116.6
C5-C6-C15,121.7
N7-C6-C15,121.7
C6-N7-C8,116.9
C6-N7-C9,120.3
C8-N7-C9,117.6
N7-C9-C10,121.8